Geometry of O=CCC[C@@H](Cl)CC(=O)O, C6H9ClO3, computed (isolated molecules, Å, at the energy minimum)

19
C6H9ClO3
O -2.1412 -2.6740 -0.1630
C -1.1194 -2.9288 0.4270
C 0.0562 -1.9996 0.5223
C -0.1672 -0.6809 -0.1908
C 1.0088 0.2684 -0.0701
Cl 2.4491 -0.4289 -0.8945
C 0.7316 1.6269 -0.6857
C -0.2563 2.4159 0.1314
O -0.5773 2.1748 1.2658
O -0.7343 3.4686 -0.5563
H -0.9994 -3.8985 0.9422
H 0.2657 -1.8440 1.5858
H 0.9273 -2.5275 0.1242
H -0.3830 -0.8573 -1.2454
H -1.0402 -0.1869 0.2379
H 1.2983 0.3889 0.9711
H 0.3639 1.5281 -1.7065
H 1.6483 2.2160 -0.7359
H -1.3308 3.9386 0.0405

Rotational constants (GHz): 1.243, 0.671, 0.479